Electron affinities of radicals (calculated, isolated molecules, 298.15 K, ±2 kJ/mol)

radical	anion	electron affinity (kJ/mol)
CC[N]C(N)=S	CC[N-]C(N)=S	269
CCNC([NH])=S	CCNC([NH-])=S	266
[O]CCc1nnns1	[O-]CCc1nnns1	304
[C]#Cc1cc(OC(C)=O)cc(SC)c1	[C-]#Cc1cc(OC(C)=O)cc(SC)c1	330
C#Cc1cc(OC([CH2])=O)cc(SC)c1	C#Cc1cc(OC([CH2-])=O)cc(SC)c1	235
COC(CO)OP([O])(=O)O	COC(CO)OP(=O)([O-])O	461
CSc1cccc(C=C[CH]S(C)(=O)=O)c1	CSc1cccc(C=C[CH-]S(C)(=O)=O)c1	222
[CH2]S(=O)(=O)CC=Cc1cccc(SC)c1	[CH2-]S(=O)(=O)CC=Cc1cccc(SC)c1	248
COC[C](CC=O)S(C)=O	COC[C-](CC=O)S(C)=O	202
COCC([CH]C=O)S(C)=O	COCC([CH-]C=O)S(C)=O	239
[CH2]S(=O)C(CC=O)COC	[CH2-]S(=O)C(CC=O)COC	206
O=C([CH]S)OCO	O=C([CH-]S)OCO	194
O=C(C[S])OCO	O=C(C[S-])OCO	273
[NH]C(=O)COc1cccc(F)c1	[NH-]C(=O)COc1cccc(F)c1	323
NC(=O)[CH]Oc1cccc(F)c1	NC(=O)[CH-]Oc1cccc(F)c1	164
CC(C)(C)N[C](C(N)=O)C(=O)O	CC(C)(C)N[C-](C(N)=O)C(=O)O	245
CC(C)(C)NC(C(N)=O)C([O])=O	CC(C)(C)NC(C(N)=O)C(=O)[O-]	356
[O]C(CF)Cc1ccc(F)cc1	[O-]C(CF)Cc1ccc(F)cc1	257